Computed effects of one substituent (gas phase, 298.15 K, ±0.6 kcal/mol)

Bond dissociation enthalpy

substituent	molecule	product	bond dissociation enthalpy (kcal/mol)
carboxy	NC(C(=O)O)C(=O)OCC(F)(F)F	NC(C([O])=O)C(=O)O + [CH2]C(F)(F)F	89.0
trifluoromethyl	NC(C(=O)OCC(F)(F)F)C(F)(F)F	NC(C([O])=O)C(F)(F)F + [CH2]C(F)(F)F	89.1
methoxy	COC(N)C(=O)OCC(F)(F)F	COC(N)C([O])=O + [CH2]C(F)(F)F	88.4
fluoro	NC(F)C(=O)OCC(F)(F)F	NC(F)C([O])=O + [CH2]C(F)(F)F	89.7
carbamoyl	NC(=O)C(N)C(=O)OCC(F)(F)F	NC(=O)C(N)C([O])=O + [CH2]C(F)(F)F	88.9
phenyl	NC(C(=O)OCC(F)(F)F)c1ccccc1	NC(C([O])=O)c1ccccc1 + [CH2]C(F)(F)F	88.0
chloro	NC(Cl)C(=O)OCC(F)(F)F	NC(Cl)C([O])=O + [CH2]C(F)(F)F	90.3
nitro	NC(C(=O)OCC(F)(F)F)[N+](=O)[O-]	NC(C([O])=O)[N+](=O)[O-] + [CH2]C(F)(F)F	90.2

substituent	molecule	product	bond dissociation enthalpy (kcal/mol)
cyano	N#Cc1cc2cccc(-c3ccccc3)c2[nH]1	N#Cc1cc2c[c]cc(-c3ccccc3)c2[nH]1 + [H]	113.3
carboxy	O=C(O)c1cc2cccc(-c3ccccc3)c2[nH]1	O=C(O)c1cc2c[c]cc(-c3ccccc3)c2[nH]1 + [H]	113.1
formyl	O=Cc1cc2cccc(-c3ccccc3)c2[nH]1	O=Cc1cc2c[c]cc(-c3ccccc3)c2[nH]1 + [H]	113.2
chloro	Clc1cc2cccc(-c3ccccc3)c2[nH]1	Clc1cc2c[c]cc(-c3ccccc3)c2[nH]1 + [H]	113.1
mercapto	Sc1cc2cccc(-c3ccccc3)c2[nH]1	Sc1cc2c[c]cc(-c3ccccc3)c2[nH]1 + [H]	113.1
cyclopropyl	c1ccc(-c2cccc3cc(C4CC4)[nH]c23)cc1	[c]1cc(-c2ccccc2)c2[nH]c(C3CC3)cc2c1 + [H]	112.9
fluoro	Fc1cc2cccc(-c3ccccc3)c2[nH]1	Fc1cc2c[c]cc(-c3ccccc3)c2[nH]1 + [H]	113.0
methoxy	COc1cc2cccc(-c3ccccc3)c2[nH]1	COc1cc2c[c]cc(-c3ccccc3)c2[nH]1 + [H]	112.9

Hydration of the carbonyl group with O

substituent	molecule	product	reaction enthalpy (kcal/mol)
methoxy	COC(CC=O)CCO	COC(CCO)CC(O)O	-9.2
dimethylphosphino	CP(C)C(CC=O)CCO	CP(C)C(CCO)CC(O)O	-6.5
aminomethyl	NCC(CC=O)CCO	NCC(CCO)CC(O)O	-5.6
trifluoromethoxy	O=CCC(CCO)OC(F)(F)F	OCCC(CC(O)O)OC(F)(F)F	-6.8
H	O=CCCCCO	OCCCCC(O)O	-6.6
cyclobutyl	O=CCC(CCO)C1CCC1	OCCC(CC(O)O)C1CCC1	-6.9
methyl	CC(CC=O)CCO	CC(CCO)CC(O)O	-4.3
dihydroxyboryl	O=CCC(CCO)B(O)O	OCCC(CC(O)O)B(O)O	-5.5